Calculated vibrations (gas phase, harmonic):

c1n[nH]cc1C[C@H]1CCN(CCC[C@H]2CC[C@H]3NCC[C@@H]23)C1, C18H30N4:

Vibrational wavenumbers, cm⁻¹: 13, 17, 23, 35, 54, 58, 73, 84, 99, 131, 169, 207, 219, 240, 247, 283, 296, 333, 343, 375, 384, 396, 428, 472, 521, 533, 551, 570, 591, 613, 646, 665, 694, 695, 749, 766, 799, 809, 813, 828, 839, 880, 881, 889, 903, 912, 918, 924, 947, 949, 961, 971, 978, 980, 1004, 1018, 1019, 1025, 1040, 1047, 1064, 1066, 1082, 1096, 1107, 1121, 1128, 1132, 1152, 1158, 1163, 1171, 1187, 1189, 1213, 1225, 1227, 1234, 1239, 1247, 1254, 1261, 1280, 1286, 1294, 1306, 1307, 1316, 1319, 1320, 1327, 1329, 1336, 1350, 1353, 1355, 1365, 1368, 1375, 1389, 1394, 1396, 1398, 1414, 1419, 1427, 1440, 1482, 1488, 1492, 1492, 1498, 1500, 1502, 1505, 1506, 1510, 1525, 1526, 1615, 2906, 2907, 2915, 2954, 2986, 2995, 3023, 3031, 3032, 3038, 3040, 3044, 3054, 3058, 3061, 3066, 3068, 3069, 3082, 3082, 3088, 3090, 3095, 3104, 3113, 3117, 3241, 3258, 3546, 3689
Zero-point energy: 1237 kJ/mol
Entropy at 298.15 K (vibrations below 60 cm^-1 counted as 60): 625.3 J/(mol K)
Rotational constants (GHz): 0.608, 0.093, 0.085

c1n[nH]cc1C[C@H]1CCN(CCC[C@@H]2CC[C@H]3NCC[C@H]23)C1, C18H30N4:

Vibrational wavenumbers, cm⁻¹: 5, 19, 28, 35, 49, 67, 86, 102, 112, 118, 154, 190, 200, 235, 252, 277, 306, 328, 338, 355, 393, 410, 421, 438, 497, 511, 554, 580, 590, 616, 645, 662, 671, 690, 738, 779, 808, 811, 823, 832, 847, 861, 881, 882, 898, 908, 916, 928, 932, 947, 952, 958, 972, 998, 1011, 1014, 1018, 1029, 1031, 1050, 1063, 1072, 1087, 1099, 1106, 1125, 1140, 1149, 1159, 1162, 1174, 1178, 1184, 1192, 1204, 1216, 1230, 1235, 1237, 1248, 1257, 1270, 1279, 1289, 1294, 1298, 1304, 1309, 1316, 1321, 1324, 1324, 1339, 1344, 1347, 1365, 1375, 1385, 1386, 1390, 1392, 1398, 1409, 1416, 1422, 1430, 1436, 1490, 1491, 1493, 1496, 1498, 1499, 1501, 1508, 1512, 1514, 1528, 1534, 1619, 2912, 2915, 2922, 2934, 3010, 3014, 3026, 3028, 3035, 3037, 3043, 3046, 3048, 3052, 3054, 3060, 3062, 3068, 3080, 3082, 3084, 3094, 3099, 3105, 3109, 3111, 3242, 3258, 3548, 3690
Zero-point energy: 1237 kJ/mol
Entropy at 298.15 K (vibrations below 60 cm^-1 counted as 60): 622.2 J/(mol K)
Rotational constants (GHz): 0.387, 0.150, 0.138

c1n[nH]cc1CCCc1c[nH]c(CS[C@]23CCCCC[C@H]2CC3)c1, C20H29N3S:

Vibrational wavenumbers, cm⁻¹: 8, 18, 19, 27, 37, 69, 72, 85, 101, 132, 141, 155, 172, 198, 236, 243, 256, 271, 275, 310, 326, 328, 370, 379, 384, 392, 441, 460, 483, 498, 506, 517, 567, 619, 630, 646, 668, 674, 697, 704, 724, 753, 765, 769, 783, 791, 811, 813, 829, 845, 851, 869, 880, 884, 886, 912, 949, 949, 959, 976, 991, 1000, 1003, 1018, 1024, 1043, 1045, 1051, 1065, 1071, 1079, 1109, 1125, 1143, 1158, 1159, 1164, 1166, 1178, 1184, 1205, 1219, 1232, 1245, 1252, 1258, 1260, 1270, 1275, 1281, 1298, 1308, 1315, 1320, 1322, 1331, 1341, 1364, 1366, 1381, 1389, 1393, 1397, 1397, 1404, 1406, 1429, 1437, 1461, 1476, 1481, 1484, 1484, 1488, 1491, 1493, 1496, 1500, 1501, 1505, 1515, 1557, 1616, 1636, 3010, 3012, 3019, 3020, 3027, 3028, 3030, 3032, 3034, 3050, 3056, 3059, 3060, 3066, 3068, 3071, 3073, 3077, 3078, 3083, 3114, 3123, 3140, 3227, 3242, 3257, 3259, 3665, 3691
Zero-point energy: 1219 kJ/mol
Entropy at 298.15 K (vibrations below 60 cm^-1 counted as 60): 667.2 J/(mol K)
Rotational constants (GHz): 0.360, 0.100, 0.088

c1n[nH]cc1CS[C@H]1CCC[C@H]2CCCN[C@H]2C1, C14H23N3S:

Vibrational wavenumbers, cm⁻¹: 18, 33, 53, 78, 87, 138, 142, 165, 185, 227, 262, 298, 303, 304, 330, 364, 388, 399, 435, 463, 473, 513, 523, 573, 630, 640, 681, 710, 745, 751, 769, 794, 813, 853, 856, 865, 871, 879, 894, 915, 924, 943, 948, 983, 997, 1013, 1016, 1051, 1062, 1085, 1088, 1098, 1119, 1129, 1136, 1150, 1164, 1173, 1190, 1199, 1234, 1243, 1245, 1257, 1262, 1271, 1288, 1312, 1327, 1334, 1334, 1355, 1359, 1366, 1374, 1383, 1392, 1392, 1393, 1398, 1404, 1420, 1428, 1475, 1484, 1484, 1486, 1492, 1495, 1500, 1501, 1502, 1508, 1616, 2989, 3005, 3012, 3016, 3018, 3020, 3022, 3023, 3024, 3048, 3056, 3057, 3065, 3067, 3074, 3075, 3086, 3093, 3105, 3252, 3257, 3497, 3686
Zero-point energy: 956 kJ/mol
Entropy at 298.15 K (vibrations below 60 cm^-1 counted as 60): 542.4 J/(mol K)
Rotational constants (GHz): 0.543, 0.261, 0.220